## Electron affinities of radicals (computed, isolated molecules, 298.15 K, from a machine-learned potential, ±3 kJ/mol)

radical,anion,electron affinity (kJ/mol)
NC(=O)[CH]OC(=S)Cc1ccc(N)cc1,NC(=O)[CH-]OC(=S)Cc1ccc(N)cc1,189.7
N#C[CH]CC(=S)OCCc1ccccc1,N#C[CH-]CC(=S)OCCc1ccccc1,198.4
[NH]c1ccc(COC(=S)CCN)cc1,[NH-]c1ccc(COC(=S)CCN)cc1,203.8
[NH]c1ccc(CC(=S)OCC(N)=O)cc1,[NH-]c1ccc(CC(=S)OCC(N)=O)cc1,218.6
N#C[CH]OC(=S)C[N+](=O)[O-],N#C[CH-]OC(=S)C[N+](=O)[O-],254.8
[NH]C(=O)COC(=S)Cc1ccc(N)cc1,[NH-]C(=O)COC(=S)Cc1ccc(N)cc1,325.2
N#Cc1ccc(COC(=S)CB([O])O)cc1,N#Cc1ccc(COC(=S)CB([O-])O)cc1,381.6